## Enthalpies of isomers (computed, gas phase, 298.15 K, from a machine-learned potential, ±0.9 kJ/mol)

### C6H11N3O2Si

isomer: relative enthalpy (kJ/mol)
- C[Si](C)(C)c1nnoc1/C=N\O: 10.0
- C[Si](C)(C)c1nnoc1/C=N/O: 0.0

### C8H14OS

- CO[C@H]1CC[C@H]2SCC[C@@H]21: 31.0
- CO[C@H]1CC[C@@H]2SCC[C@@H]12: 30.6
- CO[C@H]1CC[C@H]2SCC[C@H]21: 1.1
- CO[C@H]1CC[C@@H]2SCC[C@H]12: 0.0

### C13H15ClFN3O2

- C=Cc1ncc(Cl)nc1NC(=O)[C@H]1[C@@H](CO)CC[C@H]1F: 19.6
- C=Cc1ncc(Cl)nc1NC(=O)[C@H]1[C@H](CO)CC[C@H]1F: 8.5
- C=Cc1ncc(Cl)nc1NC(=O)[C@H]1[C@@H](CO)CC[C@@H]1F: 0.3
- C=Cc1ncc(Cl)nc1NC(=O)[C@H]1[C@H](CO)CC[C@@H]1F: 0.0